Bond strengths, calculated (gas phase, 298.15 K, from a machine-learned potential, ±2 kJ/mol):

**O=C1C=C(F)C(=O)O1**

bond: radicals formed; bond dissociation enthalpy (kJ/mol)
C-F: O=C1[C]=CC(=O)O1 + [F]; 533
C-H: O=C1[C]=C(F)C(=O)O1 + [H]; 508

**O=C1C=C(OC(F)(F)F)C(=O)O1**

C-O: O=C1[C]=CC(=O)O1 + [O]C(F)(F)F; 474
C-O: [O]C1=CC(=O)OC1=O + F[C](F)F; 348
C-F: O=C1C=C(O[C](F)F)C(=O)O1 + [F]; 533
C-H: O=C1[C]=C(OC(F)(F)F)C(=O)O1 + [H]; 507

**O=C1C=C([N+](=O)[O-])C(=O)O1**

C-H: O=C1[C]=C([N+](=O)[O-])C(=O)O1 + [H]; 510
C-N: O=C1[C]=CC(=O)O1 + O=[N+][O-]; 275